Geometry (computed, gas phase, Å, at the energy minimum)

C[C@@](CCO)(C(=O)C[Si](C)(C)C)[C@]12CCCC[C@H]1CCC2, C18H34O2Si:

55
C[C@@](CCO)(C(=O)C[Si](C)(C)C)[C@]12CCCC[C@H]1CCC2 C18H34O2Si
C 2.204 -1.453 0.294
H -1.750 -0.168 2.768
H 0.924 1.070 3.296
H 2.475 -1.916 -0.657
H 3.129 -1.317 0.858
H 1.667 -3.123 1.610
C -0.799 1.924 0.194
C 0.654 -1.246 2.102
C 0.624 0.130 1.368
C 2.456 1.040 -0.217
H 0.409 -2.642 0.477
H 1.076 2.193 1.963
H 3.250 1.693 3.046
H 3.788 2.331 0.870
H -3.003 2.413 1.739
H 3.077 0.010 2.629
O -1.806 -1.561 0.657
H -1.900 -1.304 -5.059
H 0.820 -0.226 -0.757
H -0.980 -3.149 -1.985
H -2.305 0.818 -1.421
H 0.596 -2.387 -1.803
C 3.449 1.295 0.924
C 1.307 1.176 2.281
C -0.272 -2.466 -2.456
H -1.119 1.460 2.945
H -0.342 2.722 0.776
H 0.561 0.145 -4.337
H -3.543 1.412 3.076
H 2.998 0.830 -1.142
H 1.881 1.950 -0.400
H 1.011 0.593 -2.696
H -1.807 2.248 -0.056
H -0.316 -1.544 2.484
H -3.106 -1.753 -3.852
C 0.165 0.454 -3.367
Si -1.077 -0.815 -2.775
H -3.841 -0.239 1.379
H -0.317 1.424 -3.506
C -2.363 -1.001 -4.119
C -1.662 0.797 2.269
C 1.211 -2.268 1.113
C -1.563 -0.483 0.143
H 0.056 -2.912 -3.397
C 1.498 -0.107 0.091
H -2.979 -0.799 -1.335
H -2.888 -0.061 -4.295
O -3.856 0.695 1.154
C -2.051 -0.227 -1.258
H -0.246 1.824 -0.739
C -3.053 1.387 2.098
H 1.331 -1.167 2.955
C 2.825 1.019 2.301
C -0.835 0.608 0.977
H 4.338 0.677 0.796

Rotational constants (GHz): 0.351, 0.261, 0.197

C[C@@](CCO)([C@@H](O[C@@H]1CN1)C(N)=O)N1CCCCSC1, C13H25N3O3S:

45
C[C@@](CCO)([C@@H](O[C@@H]1CN1)C(N)=O)N1CCCCSC1 C13H25N3O3S
C -1.605 1.749 -0.829
H 1.581 1.969 -0.396
H -3.319 2.824 -0.635
H 1.201 -3.165 -0.330
C -1.107 0.305 -0.844
C 3.128 0.695 0.465
H -1.318 -1.435 -4.135
H -2.049 0.851 1.697
H 4.226 -0.192 2.079
S 1.872 2.598 2.400
H 3.736 1.649 3.381
H -3.170 -2.747 -2.263
C -2.962 -1.984 -2.997
H 0.136 -1.972 1.434
H 2.318 0.705 3.803
C -0.498 -0.163 0.517
H 0.152 -2.006 -2.163
H 1.514 0.300 -0.906
H 2.020 -1.637 -0.072
N 0.649 0.648 0.953
C -1.613 -0.138 1.567
H 2.550 -0.705 1.981
C 3.209 0.157 1.888
H -3.533 1.094 -0.571
N -1.518 -1.710 -3.181
O -2.186 -0.583 -1.168
H -0.187 2.591 1.349
H 3.693 1.626 0.401
C -2.375 -0.726 -2.530
C 2.838 1.183 2.974
C 1.683 0.940 -0.046
H -0.965 -2.215 0.089
H 3.622 -0.017 -0.200
H -3.602 -1.968 -3.867
C 1.098 -2.080 -0.441
C 0.371 1.780 1.830
H -1.228 -0.477 2.527
O -0.842 2.691 -0.935
H -0.177 1.438 2.702
O 1.012 -1.732 -1.810
C -0.088 -1.652 0.412
N -2.947 1.895 -0.711
H -0.340 0.239 -1.614
H -2.403 -0.819 1.258
H -2.577 0.197 -3.064

Rotational constants (GHz): 0.539, 0.228, 0.189